## Computed conformers (isolated molecules, atoms numbered as in the SMILES, hydrogens last, machine-learned potential, ±0.4 kJ/mol)

### C(#C[C@@H]1CCc2cncnc2C1)[C@H]1CNC[C@H]2OCNC[C@H]2C1

conformer	shape	ΔE (kJ/mol)
1	C16 on C17 equatorial; C23 on C22 axial	0.00
2	differs in other angles	9.67
3	differs in other angles	17.62
4	differs in other angles	19.76
5	C16 on C17 equatorial; C23 on C22 axial	28.54

### C(#C[C@H]1CNc2cc3cnccc3nc21)c1cccnc1

conformer	shape	ΔE (kJ/mol)
1	differs in other angles	0.00
2	differs in other angles	2.84
3	differs in other angles	2.87
4	differs in other angles	9.35
5	differs in other angles	10.14

### C(#C[C@H]1CNc2ccccc21)C1CCCCC1

conformer	shape	ΔE (kJ/mol)
1	C1 on C12 equatorial	0.00
2	differs in other angles	21.48
3	differs in other angles	24.95
4	differs in other angles	25.59
5	differs in other angles	25.82

### C(#C[C@H]1CO[C@H]2N[C@@H]12)c1ccccn1

conformer	shape	ΔE (kJ/mol)
1	differs in other angles	0.00
2	differs in other angles	2.77

### C(#C[C@H]1CO[C@@H]2N[C@H]12)c1ccccn1

conformer	shape	ΔE (kJ/mol)
1	differs in other angles	0.00
2	differs in other angles	5.95
3	differs in other angles	13.45

### C(#C[C@H]1COCC[C@H]2c3conc3C[C@H]12)c1ncon1

conformer	shape	ΔE (kJ/mol)
1	differs in other angles	0.00
2	differs in other angles	0.32
3	differs in other angles	2.90
4	differs in other angles	27.48